Bond dissociation enthalpies (calculated, gas phase, 298.15 K, from a machine-learned potential, ±0.02 eV)

CC(=O)OCCC(C)S:

{"bond": "C-S", "radicals_formed": "C[CH]CCOC(C)=O + [SH] (sulfanyl radical)", "bond_dissociation_enthalpy_ev": 3.251}
{"bond": "C-C", "radicals_formed": "CC(=O)OCC[CH]S + [CH3] (methyl radical)", "bond_dissociation_enthalpy_ev": 3.687}
{"bond": "C-C", "radicals_formed": "[CH2]COC(C)=O + C[CH]S", "bond_dissociation_enthalpy_ev": 3.695}
{"bond": "S-H", "radicals_formed": "CC(=O)OCCC(C)[S] + [H] (hydrogen atom)", "bond_dissociation_enthalpy_ev": 3.820}
{"bond": "C-C", "radicals_formed": "[CH2]OC(C)=O + [CH2]C(C)S", "bond_dissociation_enthalpy_ev": 3.875}
{"bond": "C-O", "radicals_formed": "CC([O])=O + [CH2]CC(C)S", "bond_dissociation_enthalpy_ev": 3.901}
{"bond": "C-H", "radicals_formed": "C[C](S)CCOC(C)=O + [H] (hydrogen atom)", "bond_dissociation_enthalpy_ev": 4.067}
{"bond": "C-C", "radicals_formed": "[CH3] (methyl radical) + CC(S)CCO[C]=O", "bond_dissociation_enthalpy_ev": 4.098}
{"bond": "C-H", "radicals_formed": "[CH2]C(=O)OCCC(C)S + [H] (hydrogen atom)", "bond_dissociation_enthalpy_ev": 4.273}
{"bond": "C-H", "radicals_formed": "CC(=O)O[CH]CC(C)S + [H] (hydrogen atom)", "bond_dissociation_enthalpy_ev": 4.288}
{"bond": "C-H", "radicals_formed": "CC(=O)OC[CH]C(C)S + [H] (hydrogen atom)", "bond_dissociation_enthalpy_ev": 4.306}
{"bond": "C-O", "radicals_formed": "C[C]=O (acetyl radical) + CC(S)CC[O]", "bond_dissociation_enthalpy_ev": 4.342}
{"bond": "C-H", "radicals_formed": "[CH2]C(S)CCOC(C)=O + [H] (hydrogen atom)", "bond_dissociation_enthalpy_ev": 4.423}

CC(Br)CCC#N:

{"bond": "C-Br", "radicals_formed": "C[CH]CCC#N + [Br] (bromine atom)", "bond_dissociation_enthalpy_ev": 3.107}
{"bond": "C-C", "radicals_formed": "[CH2]C(C)Br + [CH2]C#N", "bond_dissociation_enthalpy_ev": 3.540}
{"bond": "C-C", "radicals_formed": "[CH3] (methyl radical) + N#CCC[CH]Br", "bond_dissociation_enthalpy_ev": 3.924}
{"bond": "C-C", "radicals_formed": "C[CH]Br + [CH2]CC#N", "bond_dissociation_enthalpy_ev": 3.931}
{"bond": "C-H", "radicals_formed": "CC(Br)C[CH]C#N + [H] (hydrogen atom)", "bond_dissociation_enthalpy_ev": 4.088}
{"bond": "C-H", "radicals_formed": "C[C](Br)CCC#N + [H] (hydrogen atom)", "bond_dissociation_enthalpy_ev": 4.232}
{"bond": "C-H", "radicals_formed": "CC(Br)[CH]CC#N + [H] (hydrogen atom)", "bond_dissociation_enthalpy_ev": 4.255}
{"bond": "C-H", "radicals_formed": "[CH2]C(Br)CCC#N + [H] (hydrogen atom)", "bond_dissociation_enthalpy_ev": 4.338}
{"bond": "C-C", "radicals_formed": "[CH2]CC(C)Br + [C]#N", "bond_dissociation_enthalpy_ev": 5.267}